Computed binding of pairs of molecules (isolated molecules, best geometry found, against the relaxed molecules far apart, from a machine-learned potential, ±0.1 kcal/mol)

pair                         binding energy (kcal/mol)
C#CCN=C=S with c1ccsc1       5.6
NCCC(=O)S with C1CO1         4.0
F with CC(C)C                2.0
COCC(=N)[SiH3] with c1ccoc1  4.7